## Conformers (computed, gas phase, atoms numbered as in the SMILES, hydrogens last, machine-learned potential, ±0.1 kcal/mol)

### C#C[C@@]1(OC)c2nnn(C(C)=O)c2[C@@](O)(C(C)=O)[C@@H]1OC(F)(F)F

conformer  shape                                                                                                                                      relative energy (kcal/mol)
1          C2-C3-O4-C5 61°; N8-N9-C10-C11 4°; C13-C14-O15-H32 -69°; C13-C14-C16-C17 -129°; C14-C19-O20-C21 105°; hydrogen bond O15-H···O4 2.26 Å      0.00
2          C2-C3-O4-C5 62°; N8-N9-C10-C11 -8°; C13-C14-O15-H32 142°; C13-C14-C16-C17 42°; C14-C19-O20-C21 120°; hydrogen bond O15-H···O18 1.96 Å      2.53
3          C2-C3-O4-C5 169°; N8-N9-C10-C11 -8°; C13-C14-O15-H32 144°; C13-C14-C16-C17 38°; C14-C19-O20-C21 137°; hydrogen bond O15-H···O18 1.97 Å     2.90
4          C2-C3-O4-C5 -36°; N8-N9-C10-C11 -8°; C13-C14-O15-H32 141°; C13-C14-C16-C17 41°; C14-C19-O20-C21 117°; hydrogen bond O15-H···O18 1.96 Å     3.79
5          C2-C3-O4-C5 164°; N8-N9-C10-C11 -1°; C13-C14-O15-H32 -143°; C13-C14-C16-C17 -131°; C14-C19-O20-C21 138°; hydrogen bond O15-H···O20 2.06 Å  4.63

### C#C[C@@]1(OC)c2nnn(C(C)=O)c2[C@@](O)(C(C)=O)[C@H]1OC(F)(F)F

conformer  shape                                                                                                                                    relative energy (kcal/mol)
1          C2-C3-O4-C5 58°; N8-N9-C10-C11 -12°; C13-C14-O15-H32 129°; C13-C14-C16-C17 43°; C14-C19-O20-C21 -139°; hydrogen bond O15-H···O18 1.93 Å  0.00
2          C2-C3-O4-C5 58°; N8-N9-C10-C11 5°; C13-C14-O15-H32 57°; C13-C14-C16-C17 -156°; C14-C19-O20-C21 -144°; hydrogen bond O15-H···O12 2.12 Å   1.37
3          C2-C3-O4-C5 -53°; N8-N9-C10-C11 -13°; C13-C14-O15-H32 130°; C13-C14-C16-C17 43°; C14-C19-O20-C21 -95°; hydrogen bond O15-H···O18 1.95 Å  2.00